## Enthalpies of isomers (computed, isolated molecules, 298.15 K)

### C6H13NO2Si (±0.02 eV)

| isomer | enthalpy above the lowest of these (eV) |
| --- | --- |
| CC(=O)CCOC(=N)C[SiH3] | 1.686 |
| C[Si](C)(C)C(=N)CC(=O)O | 0.000 |

### C11H18O (±0.01 eV)

| isomer | enthalpy above the lowest of these (eV) |
| --- | --- |
| CC(=O)C[C@@H]1C[C@@H]1/C=C/C(C)C | 0.025 |
| CC(=O)C[C@@H]1C[C@H]1/C=C\C(C)C | 0.043 |
| CC(=O)C[C@@H]1C[C@H]1/C=C/C(C)C | 0.000 |
| CC(=O)C[C@@H]1C[C@@H]1/C=C\C(C)C | 0.015 |

### C10H12N2O2 (±0.01 eV)

| isomer | enthalpy above the lowest of these (eV) |
| --- | --- |
| CC(=O)C/C(=N/O)c1ccc(N)cc1 | 0.108 |
| CC(=O)C/C(=N\O)c1ccc(N)cc1 | 0.000 |

### C17H20FNO3S2 (±0.015 eV)

| isomer | enthalpy above the lowest of these (eV) |
| --- | --- |
| OCc1ccccc1OC[C@@]1(CSc2cnoc2)SCCC[C@H]1F | 0.094 |
| OCc1ccccc1OC[C@@]1(CSc2cnoc2)SCCC[C@@H]1F | 0.000 |